## Computed isomers (gas phase, 298.15 K)

### C4H8N2O (±0.7 kJ/mol)

| isomer | relative enthalpy (kJ/mol) |
| --- | --- |
| N/C=C\[C@@H](N)C=O | 0.0 |
| N/C=C/[C@@H](N)C=O | 7.4 |

### C5H7NO4S (±2 kJ/mol)

| isomer | relative enthalpy (kJ/mol) |
| --- | --- |
| CC(=O)NC(=O)C(=O)[S@@](C)=O | 0.0 |
| CS(=O)(=O)c1coc(CO)n1 | 55.9 |
| COc1nc(S(C)(=O)=O)co1 | 70.0 |
| CS(=O)(=O)c1nc(CO)co1 | 83.6 |
| C#CCN(C(=O)O)S(C)(=O)=O | 89.4 |
| COc1coc(S(C)(=O)=O)n1 | 118.7 |
| CS[C@@H]1C[C@@H]([N+](=O)[O-])C(=O)O1 | 199.3 |
| CSC(=O)CCC(=O)[N+](=O)[O-] | 204.3 |

### C17H26N2 (±1.2 kJ/mol)

| isomer | relative enthalpy (kJ/mol) |
| --- | --- |
| c1ccc(CN[C@@H]2CCCCC[C@H]3CCN[C@@H]32)cc1 | 0.0 |
| c1ccc(CN[C@@H]2CCCCC[C@@H]3CCN[C@H]32)cc1 | 0.6 |
| c1ccc(CN[C@@H]2CCCCC[C@@H]3CCN[C@@H]32)cc1 | 3.2 |
| c1ccc(CN[C@@H]2CCCCC[C@H]3CCN[C@H]32)cc1 | 5.4 |

### C12H20N4OS2 (±1.2 kJ/mol)

| isomer | relative enthalpy (kJ/mol) |
| --- | --- |
| C1C[C@@H](OCc2nnns2)CC[C@H]2CSCC[C@H]2N1 | 0.0 |
| C1C[C@@H](OCc2nnns2)CC[C@@H]2CSCC[C@H]2N1 | 2.7 |
| C1C[C@@H](OCc2nnns2)CC[C@H]2CSCC[C@@H]2N1 | 7.5 |
| C1C[C@@H](OCc2nnns2)CC[C@@H]2CSCC[C@@H]2N1 | 20.8 |